# Computed acidities (isolated molecules, 298.15 K, from a machine-learned potential, ±1.8 kJ/mol)

## NCN=CF

ion formed	atom	deprotonation enthalpy (kJ/mol)
[NH-]CN=CF	N	1597

## NC(=O)C1SCCC1O

ion formed	atom	deprotonation enthalpy (kJ/mol)
[NH-]C(=O)C1SCCC1O	N	1453
NC(=O)C1SCCC1[O-]	O	1466
NC(=O)[C-]1SCCC1O	C	1504